Computed molecules in contact (gas phase, best geometry found, against the relaxed molecules far apart, machine-learned potential, ±0.1 kcal/mol)

| pair | binding energy (kcal/mol) |
| --- | --- |
| FCCC1CC1 with S (hydrogen sulfide) | 3.5 |
| [F-] (fluoride) with F (hydrogen fluoride) | 44.5 |
| NS(=O)(=O)CS with O=c1cc[nH]c(=O)[nH]1 (uracil) | 13.2 |
| C[C@@H](Br)CCN with CS (methanethiol) | 4.1 |
| CS[C@@H]1CO1 with ClC(Cl)Cl (chloroform) | 6.0 |
| NCC[N+](=O)[O-] with FC(F)F (fluoroform) | 4.8 |
| C#CCC(=N)Br with CC (ethane) | 2.4 |
| C/N=C/[S@@](C)=O with c1ccccc1 (benzene) | 5.0 |